Star of single atoms of Al, Cl and H, Al7H7Cl6, calculated

Start (Å):
H -0.44 4.12 -0.11
Al -1.00 2.49 0.12
Cl -1.48 0.94 0.09
H -2.21 -0.57 0.12
Al -2.59 -2.13 -0.04
Cl -3.10 -3.69 0.06
H -1.40 -3.22 0.03
Al -0.23 -2.34 -0.03
Cl 1.08 -1.28 -0.02
H 2.56 -0.35 0.04
Al 3.89 0.63 -0.05
Cl 5.33 1.60 -0.01
H 2.39 1.85 0.10
Al 0.87 1.77 0.01
Cl -2.46 1.80 0.05
H -3.97 1.72 -0.03
Al -3.82 0.62 0.01
Cl 1.46 -3.17 -0.09
H 2.83 -4.21 0.00
Al 2.58 -2.21 -0.01

Relaxed: Al5H5Cl4 and Al2H2Cl2
Energy released: 8908 kJ/mol, ±2%

Relaxed positions (Å):
H -0.64 3.40 -2.11
Al -0.56 2.22 -1.07
Cl -1.15 0.35 -2.35
H -1.29 -1.21 1.05
Al -2.86 -1.52 0.45
Cl -4.08 -2.15 2.05
H 0.38 -2.78 1.65
Al -0.74 -2.86 0.42
Cl 1.18 0.01 2.10
H 3.31 -1.14 0.56
Al 3.08 -0.00 -0.66
Cl 4.29 -0.61 -2.25
H 2.21 2.81 1.27
Al 1.50 1.72 0.37
Cl -2.66 2.18 -0.12
H -4.30 0.62 -2.34
Al -3.18 0.27 -1.30
Cl 1.14 -2.05 -0.85
H 2.76 -2.98 2.11
Al 1.93 -1.93 1.31

Heated to 2200 K, 1.5 ps at each temperature: Al2H2Cl2, AlH2, AlCl2, AlH, 2 AlCl and H2 (hydrogen)